## Computed reaction energies (gas phase, 298.15 K, from a machine-learned potential, ±0.03 eV)

{"reaction": "O=[N+]([O-])NCCCF + methane (C) ⇌ CCCF + CN[N+](=O)[O-]", "type": "exchange of groups with methane", "heat_of_reaction_ev": 0.194, "delta_g_ev": 0.090}
{"reaction": "O=[N+]([O-])NCCCF + chlorine (ClCl) ⇌ O=[N+]([O-])NCCC(F)Cl + hydrogen chloride (Cl)", "type": "chlorination of a saturated carbon", "heat_of_reaction_ev": -1.339, "delta_g_ev": -1.300}
{"reaction": "O=[N+]([O-])NCCCF + chlorine (ClCl) ⇌ O=[N+]([O-])NC(Cl)CCF + hydrogen chloride (Cl)", "type": "chlorination of a saturated carbon", "heat_of_reaction_ev": -1.270, "delta_g_ev": -1.256}
{"reaction": "O=[N+]([O-])NCCCF + methane (C) ⇌ CCCN[N+](=O)[O-] + fluoromethane (CF)", "type": "exchange of groups with methane", "heat_of_reaction_ev": 0.260, "delta_g_ev": 0.193}
{"reaction": "O=[N+]([O-])NCCCO ⇌ O=CCCN[N+](=O)[O-] + hydrogen ([H][H])", "type": "loss of hydrogen from the alcohol", "heat_of_reaction_ev": 0.735, "delta_g_ev": 0.368}
{"reaction": "O=[N+]([O-])NCCCO + methane (C) ⇌ 1-propanol (CCCO) + CN[N+](=O)[O-]", "type": "exchange of groups with methane", "heat_of_reaction_ev": 0.284, "delta_g_ev": 0.179}
{"reaction": "O=[N+]([O-])NCCCO + methane (C) ⇌ CCCN[N+](=O)[O-] + methanol (CO)", "type": "exchange of groups with methane", "heat_of_reaction_ev": 0.318, "delta_g_ev": 0.220}
{"reaction": "O=[N+]([O-])NCCCO ⇌ C=CCN[N+](=O)[O-] + water (O)", "type": "loss of water", "heat_of_reaction_ev": 0.488, "delta_g_ev": 0.010}
{"reaction": "O=[N+]([O-])NCCCO + chlorine (ClCl) ⇌ O=[N+]([O-])NCC(Cl)CO + hydrogen chloride (Cl)", "type": "chlorination of a saturated carbon", "heat_of_reaction_ev": -1.343, "delta_g_ev": -1.277}
{"reaction": "O=[N+]([O-])NCCCO + chlorine (ClCl) ⇌ O=[N+]([O-])NC(Cl)CCO + hydrogen chloride (Cl)", "type": "chlorination of a saturated carbon", "heat_of_reaction_ev": -1.224, "delta_g_ev": -1.193}
{"reaction": "O=[N+]([O-])c1ccc(CCCO)cc1 + nitric acid (O[N+](=O)[O-]) ⇌ O=[N+]([O-])c1ccc(CCCO)cc1[N+](=O)[O-] + water (O)", "type": "nitration of the aromatic ring with nitric acid", "heat_of_reaction_ev": -0.866, "delta_g_ev": -0.786}
{"reaction": "O=[N+]([O-])c1ccc(CCCO)cc1 + chlorine (ClCl) ⇌ O=[N+]([O-])c1ccc(CCCO)cc1Cl + hydrogen chloride (Cl)", "type": "chlorination of the aromatic ring", "heat_of_reaction_ev": -0.970, "delta_g_ev": -0.941}
{"reaction": "O=[N+]([O-])c1ccc(CCCO)cc1 ⇌ O=CCCc1ccc([N+](=O)[O-])cc1 + hydrogen ([H][H])", "type": "loss of hydrogen from the alcohol", "heat_of_reaction_ev": 0.755, "delta_g_ev": 0.380}
{"reaction": "O=[N+]([O-])c1ccc(CCCO)cc1 ⇌ C=CCc1ccc([N+](=O)[O-])cc1 + water (O)", "type": "loss of water", "heat_of_reaction_ev": 0.412, "delta_g_ev": -0.080}
{"reaction": "O=[N+]([O-])c1ccc(CCCO)cc1 + methane (C) ⇌ 1-propanol (CCCO) + Cc1ccc([N+](=O)[O-])cc1", "type": "exchange of groups with methane", "heat_of_reaction_ev": 0.161, "delta_g_ev": 0.023}
{"reaction": "O=[N+]([O-])c1ccc(CCCO)cc1 + methane (C) ⇌ ethanol (CCO) + CCc1ccc([N+](=O)[O-])cc1", "type": "exchange of groups with methane", "heat_of_reaction_ev": 0.155, "delta_g_ev": 0.041}
{"reaction": "O=[N+]([O-])c1ccc(CCCO)cc1 + nitric acid (O[N+](=O)[O-]) ⇌ O=[N+]([O-])c1ccc(CCCO)c([N+](=O)[O-])c1 + water (O)", "type": "nitration of the aromatic ring with nitric acid", "heat_of_reaction_ev": -1.109, "delta_g_ev": -1.026}
{"reaction": "O=[N+]([O-])c1ccc(CCCO)cc1 + chlorine (ClCl) ⇌ O=[N+]([O-])c1ccc(CCC(O)Cl)cc1 + hydrogen chloride (Cl)", "type": "chlorination of a saturated carbon", "heat_of_reaction_ev": -1.492, "delta_g_ev": -1.446}
{"reaction": "OB(O)CCCOC(F)(F)F + methane (C) ⇌ CB(O)O + CCCOC(F)(F)F", "type": "exchange of groups with methane", "heat_of_reaction_ev": 0.047, "delta_g_ev": -0.095}
{"reaction": "OB(O)CCCOC(F)(F)F + methane (C) ⇌ CCB(O)O + CCOC(F)(F)F", "type": "exchange of groups with methane", "heat_of_reaction_ev": 0.151, "delta_g_ev": 0.013}
{"reaction": "OB(O)CCCOC(F)(F)F + chlorine (ClCl) ⇌ OB(O)CCC(Cl)OC(F)(F)F + hydrogen chloride (Cl)", "type": "chlorination of a saturated carbon", "heat_of_reaction_ev": -1.292, "delta_g_ev": -1.255}
{"reaction": "OB(O)CCCOC(F)(F)F + chlorine (ClCl) ⇌ OB(O)C(Cl)CCOC(F)(F)F + hydrogen chloride (Cl)", "type": "chlorination of a saturated carbon", "heat_of_reaction_ev": -1.348, "delta_g_ev": -1.296}
{"reaction": "OCCCB(O)O + methane (C) ⇌ CB(O)O + 1-propanol (CCCO)", "type": "exchange of groups with methane", "heat_of_reaction_ev": 0.163, "delta_g_ev": 0.029}
{"reaction": "OCCCB(O)O ⇌ O=CCCB(O)O + hydrogen ([H][H])", "type": "loss of hydrogen from the alcohol", "heat_of_reaction_ev": 0.711, "delta_g_ev": 0.343}
{"reaction": "OCCCB(O)O + methane (C) ⇌ CCCB(O)O + methanol (CO)", "type": "exchange of groups with methane", "heat_of_reaction_ev": 0.397, "delta_g_ev": 0.295}
{"reaction": "OCCCB(O)O + chlorine (ClCl) ⇌ OCC(Cl)CB(O)O + hydrogen chloride (Cl)", "type": "chlorination of a saturated carbon", "heat_of_reaction_ev": -1.362, "delta_g_ev": -1.307}
{"reaction": "OCCCB(O)O ⇌ C=CCB(O)O + water (O)", "type": "loss of water", "heat_of_reaction_ev": 0.414, "delta_g_ev": -0.085}
{"reaction": "OCCCB(O)O + chlorine (ClCl) ⇌ OB(O)CCC(O)Cl + hydrogen chloride (Cl)", "type": "chlorination of a saturated carbon", "heat_of_reaction_ev": -1.445, "delta_g_ev": -1.405}
{"reaction": "OCCCC(F)(F)F + chlorine (ClCl) ⇌ OCC(Cl)CC(F)(F)F + hydrogen chloride (Cl)", "type": "chlorination of a saturated carbon", "heat_of_reaction_ev": -1.252, "delta_g_ev": -1.200}
{"reaction": "OCCCC(F)(F)F + chlorine (ClCl) ⇌ OC(Cl)CCC(F)(F)F + hydrogen chloride (Cl)", "type": "chlorination of a saturated carbon", "heat_of_reaction_ev": -1.480, "delta_g_ev": -1.438}
{"reaction": "OCCCC(F)(F)F ⇌ O=CCCC(F)(F)F + hydrogen ([H][H])", "type": "loss of hydrogen from the alcohol", "heat_of_reaction_ev": 0.740, "delta_g_ev": 0.365}
{"reaction": "OCCCC(F)(F)F + methane (C) ⇌ CCC(F)(F)F + ethanol (CCO)", "type": "exchange of groups with methane", "heat_of_reaction_ev": 0.110, "delta_g_ev": 0.024}
{"reaction": "OCCCC(F)(F)F + methane (C) ⇌ CCCC(F)(F)F + methanol (CO)", "type": "exchange of groups with methane", "heat_of_reaction_ev": 0.249, "delta_g_ev": 0.162}
{"reaction": "OCCCC(F)(F)F ⇌ C=CCC(F)(F)F + water (O)", "type": "loss of water", "heat_of_reaction_ev": 0.419, "delta_g_ev": -0.063}